Bond dissociation enthalpies of Nc1nnns1, calculated (gas phase, 298.15 K, machine-learned potential, ±0.4 kcal/mol)

{"bond": "N-H", "radicals_formed": "[NH]c1nnns1 + [H] (hydrogen atom)", "bond_dissociation_enthalpy_kcal_per_mol": 97.1}
{"bond": "C-N", "radicals_formed": "[NH2] (amino radical) + [c]1nnns1", "bond_dissociation_enthalpy_kcal_per_mol": 110.9}